Reaction thermochemistry, computed (gas phase, 298.15 K, from a machine-learned potential, ±2 kJ/mol)

reaction	type	reaction enthalpy (kJ/mol)	Gibbs energy of reaction (kJ/mol)
NN1CCOC(Cl)C1 + chlorine, ClCl ⇌ NN1CCOC(Cl)(Cl)C1 + hydrogen chloride, Cl	chlorination of a saturated carbon	-115.5	-112.2
NN1CCOC(Cl)C1 + chlorine, ClCl ⇌ NN1CC(Cl)OCC1Cl + hydrogen chloride, Cl	chlorination of a saturated carbon	-144.7	-142.2
NN1CCOC(Cl)C1 + water, O ⇌ NN1CCOC(O)C1 + hydrogen chloride, Cl	exchange of chlorine for hydroxyl	-1.5	2.1
NN1CCOC(Cl)C1 ⇌ NN1C=COCC1 + hydrogen chloride, Cl	loss of hydrogen chloride	56.8	10.2